**Proton affinities, calculated (gas phase, 298.15 K, ±2 kJ/mol)**

CC(=S)OCCN

ion formed: atom; proton affinity (kJ/mol)
- CC(=S)OCC[NH3+]: N; 924

CC(=O)c1cncnc1

- CC(=O)c1cnc[nH+]c1: N; 880
- CC(=[OH+])c1cncnc1: O; 807

COC(=O)c1c[nH]c2cc(N(C)C)ccc12

- COC(=O)c1c[nH]c2cc([NH+](C)C)ccc12: N; 960
- COC(=[OH+])c1c[nH]c2cc(N(C)C)ccc12: O; 912

CC(=O)c1cnc(-c2ccccc2)nc1

- CC(=O)c1cnc(-c2ccccc2)[nH+]c1: N; 913
- CC(=[OH+])c1cnc(-c2ccccc2)nc1: O; 848

CS(=O)(=O)Cc1cccc(F)c1

- CS(=O)(=[OH+])Cc1cccc(F)c1: O; 816

CS(=O)(=O)C(N)C(=O)OCCN

- CS(=O)(=O)C(N)C(=O)OCC[NH3+]: N; 972
- CS(=O)(=O)C([NH3+])C(=O)OCCN: N; 922

C=CC(N=C=O)C(F)(F)F

- C=CC([NH+]=C=O)C(F)(F)F: N; 755
- C=CC(N=C=[OH+])C(F)(F)F: O; 689